## Reaction enthalpies from bond strengths, computed (isolated molecules, 298.15 K, bond dissociation enthalpies in kJ/mol, from a machine-learned potential, ±2 kJ/mol)

CC(CCl)CN(C)C + Cl (hydrogen chloride) → CC(CCl)CCl + CNC (dimethylamine)
Broken: C-N in CC(CCl)CN(C)C 335.2, Cl-H in Cl (hydrogen chloride) 431.1
Formed: C-Cl in CC(CCl)CCl 357.6, N-H in CNC (dimethylamine) 392.6
ΔH = 766.3 - 750.2 = 16.1 kJ/mol

CC#Cc1ncccn1 + Br (hydrogen bromide) → CBr (bromomethane) + C#Cc1ncccn1
Broken: C-C in CC#Cc1ncccn1 532.8, Br-H in Br (hydrogen bromide) 364.7
Formed: C-Br in CBr (bromomethane) 293.5, C-H in C#Cc1ncccn1 560.3
ΔH = 897.5 - 853.8 = 43.7 kJ/mol

CC(=O)OC1CCCC1c1ccccc1 + [H][H] (hydrogen) → CC(=O)O (acetic acid) + c1ccc(C2CCCC2)cc1 (phenylcyclopentane)
Broken: O-C in CC(=O)OC1CCCC1c1ccccc1 366.5, H-H in [H][H] (hydrogen) 435.4
Formed: O-H in CC(=O)O (acetic acid) 457.3, C-H in c1ccc(C2CCCC2)cc1 (phenylcyclopentane) 402.2
ΔH = 801.9 - 859.5 = -57.6 kJ/mol